# Computed proton affinities of CP(C)C1CCC(O)C1 (isolated molecules, 298.15 K, ±0.5 kcal/mol)

ion formed: atom, proton affinity (kcal/mol)
- C[PH+](C)C1CCC(O)C1: P, 237.2